Relaxed molecules: calculated positions (Å); atoms in the order of the SMILES, hydrogens last

atom x y z
F1 -1.414 0.854 -1.847
C2 -1.191 0.759 -0.531
F3 -1.469 1.953 0.009
F4 -2.076 -0.114 -0.042
C5 0.230 0.356 -0.248
C6 0.531 0.274 1.255
O7 1.319 -0.898 1.391
O8 0.623 -1.822 0.512
C9 0.553 -1.077 -0.694
H10 0.868 1.079 -0.751
H11 1.136 1.098 1.621
H12 -0.386 0.184 1.839
H13 1.507 -1.114 -1.218
H14 -0.230 -1.535 -1.295

Bonds of each atom but hydrogen, with their lengths:
F1: C2 1.338
C2: F1 1.338, F3 1.340, F4 1.336, C5 1.504
F3: C2 1.340
F4: C2 1.336
C5: C2 1.504, C6 1.535, C9 1.535, H10 1.088
C6: C5 1.535, O7 1.419, H11 1.086, H12 1.091
O7: C6 1.419, O8 1.453
O8: O7 1.453, C9 1.419
C9: C5 1.535, O8 1.419, H13 1.089, H14 1.088

SMILES: FC(F)(F)C1COOC1

atom x y z
O1 2.136 -0.546 0.384
C2 2.415 0.604 0.159
O3 3.186 1.338 0.991
C4 1.973 1.393 -1.007
C5 1.261 0.659 -2.107
C6 0.458 1.558 -1.233
C7 -0.532 1.084 -0.242
C8 -0.923 -0.181 -0.075
C9 -1.867 -0.630 0.958
C10 -2.730 -1.837 0.682
C11 -1.594 -1.944 1.650
H12 3.422 0.749 1.719
H13 2.587 2.249 -1.242
H14 1.454 0.974 -3.120
H15 1.169 -0.405 -1.953
H16 0.229 2.526 -1.658
H17 -0.941 1.848 0.411
H18 -0.512 -0.958 -0.711
H19 -2.306 0.151 1.563
H20 -2.618 -2.308 -0.284
H21 -3.735 -1.832 1.073
H22 -0.708 -2.479 1.340
H23 -1.826 -2.011 2.702

Bonds of each atom but hydrogen, with their lengths:
O1: C2 1.205
C2: O1 1.205, O3 1.351, C4 1.476
O3: C2 1.351, H12 0.966
C4: C2 1.476, C5 1.502, C6 1.541, H13 1.079
C5: C4 1.502, C6 1.489, H14 1.078, H15 1.079
C6: C4 1.541, C5 1.489, C7 1.479, H16 1.082
C7: C6 1.479, C8 1.335, H17 1.085
C8: C7 1.335, C9 1.470, H18 1.085
C9: C8 1.470, C10 1.509, C11 1.510, H19 1.081
C10: C9 1.509, C11 1.496, H20 1.081, H21 1.078
C11: C9 1.510, C10 1.496, H22 1.080, H23 1.079

Double bonds: O1=C2, C7=C8

SMILES: O=C(O)[C@H]1C[C@H]1/C=C/C1CC1

atom x y z
C1 -5.194 0.145 -1.345
O2 -3.929 -0.202 -1.917
C3 -2.878 0.012 -1.105
O4 -2.980 0.457 0.012
C5 -1.616 -0.372 -1.765
C6 -0.448 -0.200 -1.130
C7 0.832 -0.530 -1.721
C8 2.028 -0.473 -1.103
C9 2.290 -0.154 0.306
C10 3.423 0.598 0.632
C11 3.711 0.938 1.946
C12 2.865 0.498 2.956
Cl13 3.220 0.906 4.600
C14 1.751 -0.277 2.669
C15 1.471 -0.602 1.348
H16 -5.203 1.193 -1.057
H17 -5.390 -0.465 -0.468
H18 -5.926 -0.049 -2.119
H19 -1.678 -0.791 -2.760
H20 -0.474 0.235 -0.139
H21 0.818 -0.811 -2.767
H22 2.909 -0.658 -1.706
H23 4.081 0.935 -0.159
H24 4.579 1.531 2.190
H25 1.118 -0.628 3.470
H26 0.621 -1.232 1.131

Bonds of each atom but hydrogen, with their lengths:
C1: O2 1.431, H16 1.087, H17 1.086, H18 1.083
O2: C1 1.431, C3 1.345
C3: O2 1.345, O4 1.207, C5 1.475
O4: C3 1.207
C5: C3 1.475, C6 1.341, H19 1.081
C6: C5 1.341, C7 1.448, H20 1.083
C7: C6 1.448, C8 1.347, H21 1.083
C8: C7 1.347, C9 1.468, H22 1.084
C9: C8 1.468, C10 1.398, C15 1.399
C10: C9 1.398, C11 1.387, H23 1.083
C11: C10 1.387, C12 1.389, H24 1.079
C12: C11 1.389, Cl13 1.731, C14 1.387
Cl13: C12 1.731
C14: C12 1.387, C15 1.389, H25 1.080
C15: C9 1.399, C14 1.389, H26 1.080

Double bonds: C3=O4, C5=C6, C7=C8
Aromatic bonds: C9:C10, C9:C15, C10:C11, C11:C12, C12:C14, C14:C15

SMILES: COC(=O)/C=C/C=C\c1ccc(Cl)cc1

atom x y z
C1 1.903 1.792 0.384
C2 0.658 1.019 0.709
O3 0.028 1.189 1.729
C4 0.217 0.000 -0.318
N5 -0.978 -0.650 0.128
C6 -1.526 -1.646 -0.590
O7 -1.107 -2.052 -1.652
O8 -2.623 -2.149 0.022
H9 1.761 2.356 -0.537
H10 2.136 2.470 1.199
H11 2.736 1.107 0.220
H12 0.066 0.505 -1.276
H13 1.028 -0.716 -0.475
H14 -1.355 -0.380 1.021
H15 -2.943 -2.843 -0.563

Bonds of each atom but hydrogen, with their lengths:
C1: C2 1.501, H9 1.089, H10 1.085, H11 1.091
C2: C1 1.501, O3 1.211, C4 1.512
O3: C2 1.211
C4: C2 1.512, N5 1.432, H12 1.093, H13 1.093
N5: C4 1.432, C6 1.345, H14 1.006
C6: N5 1.345, O7 1.212, O8 1.353
O7: C6 1.212
O8: C6 1.353, H15 0.962

Double bonds: C2=O3, C6=O7

SMILES: CC(=O)CNC(=O)O

atom x y z
C1 1.803 -1.046 -2.971
O2 1.842 -0.221 -1.800
C3 0.744 0.524 -1.614
O4 -0.204 0.527 -2.356
C5 0.858 1.350 -0.381
N6 -0.245 2.251 -0.080
C7 -0.051 1.068 0.772
P8 -1.233 -0.327 0.756
C9 -0.202 -1.526 1.694
C10 -2.315 0.264 2.118
H11 0.960 -1.731 -2.917
H12 2.742 -1.588 -2.976
H13 1.706 -0.431 -3.861
H14 1.851 1.717 -0.166
H15 -0.976 2.048 -0.761
H16 0.356 1.319 1.748
H17 0.612 -1.877 1.061
H18 -0.815 -2.385 1.966
H19 0.213 -1.087 2.602
H20 -3.041 -0.511 2.362
H21 -1.745 0.512 3.015
H22 -2.861 1.147 1.789

Bonds of each atom but hydrogen, with their lengths:
C1: O2 1.433, H11 1.088, H12 1.084, H13 1.086
O2: C1 1.433, C3 1.340
C3: O2 1.340, O4 1.204, C5 1.488
O4: C3 1.204
C5: C3 1.488, N6 1.456, C7 1.495, H14 1.080
N6: C5 1.456, C7 1.471, H15 1.019
C7: C5 1.495, N6 1.471, P8 1.828, H16 1.087
P8: C7 1.828, C9 1.839, C10 1.837
C9: P8 1.839, H17 1.089, H18 1.090, H19 1.091
C10: P8 1.837, H20 1.090, H21 1.091, H22 1.089

Double bond: C3=O4

SMILES: COC(=O)[C@H]1N[C@H]1P(C)C

atom x y z
Br1 -2.772 -0.757 2.420
C2 -1.061 -0.226 1.615
C3 -1.115 1.275 1.324
C4 0.196 1.760 0.788
C5 0.536 2.001 -0.514
C6 1.900 2.369 -0.676
C7 2.576 2.393 0.510
S8 1.557 1.974 1.821
C9 -0.757 -1.055 0.404
C10 -1.641 -1.121 -0.673
C11 -1.303 -1.834 -1.814
C12 -0.076 -2.489 -1.894
C13 0.808 -2.428 -0.825
C14 0.467 -1.713 0.320
H15 -0.331 -0.428 2.394
H16 -1.893 1.470 0.586
H17 -1.387 1.803 2.238
H18 -0.169 1.906 -1.327
H19 2.355 2.608 -1.624
H20 3.608 2.646 0.684
H21 -2.603 -0.629 -0.607
H22 -1.998 -1.886 -2.641
H23 0.183 -3.048 -2.782
H24 1.762 -2.933 -0.878
H25 1.160 -1.659 1.150

Bonds of each atom but hydrogen, with their lengths:
Br1: C2 1.964
C2: Br1 1.964, C3 1.530, C9 1.499, H15 1.087
C3: C2 1.530, C4 1.497, H16 1.090, H17 1.090
C4: C3 1.497, C5 1.367, S8 1.722
C5: C4 1.367, C6 1.422, H18 1.080
C6: C5 1.422, C7 1.365, H19 1.078
C7: C6 1.365, S8 1.712, H20 1.077
S8: C4 1.722, C7 1.712
C9: C2 1.499, C10 1.395, C14 1.392
C10: C9 1.395, C11 1.387, H21 1.083
C11: C10 1.387, C12 1.393, H22 1.082
C12: C11 1.393, C13 1.389, H23 1.081
C13: C12 1.389, C14 1.392, H24 1.081
C14: C9 1.392, C13 1.392, H25 1.083

Aromatic bonds: C4:C5, C4:S8, C5:C6, C6:C7, C7:S8, C9:C10, C9:C14, C10:C11, C11:C12, C12:C13, C13:C14

SMILES: Br[C@H](Cc1cccs1)c1ccccc1